## Conformers, computed (gas phase, atoms numbered as in the SMILES, hydrogens last, ±0.4 kJ/mol)

### CC(=O)Nc1cccc(/C=C\COC(C)=O)c1

conformer	shape	relative energy (kJ/mol)
1	C1-C2-N4-C5 176°; C2-N4-C5-C6 -10°; C8-C9-C10-C11 -142°; C10-C11-C12-O13 -114°; C11-C12-O13-C14 127°	0.00
2	C1-C2-N4-C5 -175°; C2-N4-C5-C6 1°; C8-C9-C10-C11 137°; C10-C11-C12-O13 133°; C11-C12-O13-C14 -102°	0.69
3	C1-C2-N4-C5 -179°; C2-N4-C5-C6 -4°; C8-C9-C10-C11 37°; C10-C11-C12-O13 -94°; C11-C12-O13-C14 -75°	5.65
4	C1-C2-N4-C5 -178°; C2-N4-C5-C6 -4°; C8-C9-C10-C11 -144°; C10-C11-C12-O13 -99°; C11-C12-O13-C14 174°	6.58
5	C1-C2-N4-C5 -177°; C2-N4-C5-C6 179°; C8-C9-C10-C11 -39°; C10-C11-C12-O13 -136°; C11-C12-O13-C14 -82°	7.64

### CC(=O)Nc1cccc(/C=C/CS(C)(=O)=O)c1

conformer	shape	relative energy (kJ/mol)
1	C1-C2-N4-C5 178°; C2-N4-C5-C6 -176°; C8-C9-C10-C11 -12°; C10-C11-C12-S13 -115°; C11-C12-S13-C14 66°	0.00
2	C1-C2-N4-C5 -175°; C2-N4-C5-C6 175°; C8-C9-C10-C11 -19°; C10-C11-C12-S13 111°; C11-C12-S13-C14 -63°	0.74
3	C1-C2-N4-C5 -178°; C2-N4-C5-C6 0°; C8-C9-C10-C11 -164°; C10-C11-C12-S13 115°; C11-C12-S13-C14 -67°	0.88
4	C1-C2-N4-C5 177°; C2-N4-C5-C6 4°; C8-C9-C10-C11 168°; C10-C11-C12-S13 -116°; C11-C12-S13-C14 66°	0.90
5	C1-C2-N4-C5 -178°; C2-N4-C5-C6 -177°; C8-C9-C10-C11 175°; C10-C11-C12-S13 -117°; C11-C12-S13-C14 62°	1.54

### CC(=O)Nc1cccc(/C=C\CS(C)(=O)=O)c1

conformer	shape	relative energy (kJ/mol)
1	C1-C2-N4-C5 -176°; C2-N4-C5-C6 172°; C8-C9-C10-C11 -135°; C10-C11-C12-S13 -129°; C11-C12-S13-C14 69°	0.00
2	C1-C2-N4-C5 179°; C2-N4-C5-C6 4°; C8-C9-C10-C11 -133°; C10-C11-C12-S13 -113°; C11-C12-S13-C14 -170°	2.92
3	C1-C2-N4-C5 -174°; C2-N4-C5-C6 155°; C8-C9-C10-C11 -136°; C10-C11-C12-S13 105°; C11-C12-S13-C14 -69°	5.64
4	C1-C2-N4-C5 -179°; C2-N4-C5-C6 -2°; C8-C9-C10-C11 133°; C10-C11-C12-S13 -118°; C11-C12-S13-C14 66°	8.97
5	C1-C2-N4-C5 -177°; C2-N4-C5-C6 -3°; C8-C9-C10-C11 -48°; C10-C11-C12-S13 -119°; C11-C12-S13-C14 66°	9.64

### CC(=O)Nc1cccc(/C=C/C[N+](=O)[O-])c1

conformer	shape	relative energy (kJ/mol)
1	C1-C2-N4-C5 178°; C2-N4-C5-C6 -178°; C8-C9-C10-C11 -166°; C10-C11-C12-N13 -115°; C11-C12-N13-O14 -69°	0.00
2	C1-C2-N4-C5 178°; C2-N4-C5-C6 179°; C8-C9-C10-C11 -13°; C10-C11-C12-N13 -118°; C11-C12-N13-O14 -57°	0.13
3	C1-C2-N4-C5 177°; C2-N4-C5-C6 179°; C8-C9-C10-C11 -1°; C10-C11-C12-N13 -119°; C11-C12-N13-O14 119°	0.22
4	C1-C2-N4-C5 -177°; C2-N4-C5-C6 -177°; C8-C9-C10-C11 174°; C10-C11-C12-N13 -118°; C11-C12-N13-O14 112°	0.23
5	C1-C2-N4-C5 177°; C2-N4-C5-C6 6°; C8-C9-C10-C11 -164°; C10-C11-C12-N13 118°; C11-C12-N13-O14 57°	1.10

### CC(=O)Nc1cccc(/C=C\C[N+](=O)[O-])c1

conformer	shape	relative energy (kJ/mol)
1	C1-C2-N4-C5 176°; C2-N4-C5-C6 4°; C8-C9-C10-C11 -139°; C10-C11-C12-N13 -111°; C11-C12-N13-O14 -78°	0.00
2	C1-C2-N4-C5 177°; C2-N4-C5-C6 -164°; C8-C9-C10-C11 143°; C10-C11-C12-N13 -140°; C11-C12-N13-O14 -59°	2.79
3	C1-C2-N4-C5 -178°; C2-N4-C5-C6 165°; C8-C9-C10-C11 -143°; C10-C11-C12-N13 140°; C11-C12-N13-O14 56°	3.18
4	C1-C2-N4-C5 177°; C2-N4-C5-C6 -176°; C8-C9-C10-C11 43°; C10-C11-C12-N13 -112°; C11-C12-N13-O14 -81°	3.92
5	C1-C2-N4-C5 -177°; C2-N4-C5-C6 -3°; C8-C9-C10-C11 43°; C10-C11-C12-N13 -113°; C11-C12-N13-O14 -82°	5.85

### CC(=O)OC/C=C/c1cccc(C(C)(C)C)c1

conformer	shape	relative energy (kJ/mol)
1	C1-C2-O4-C5 179°; C2-O4-C5-C6 -77°; O4-C5-C6-C7 -111°; C6-C7-C8-C9 -166°; C11-C12-C13-C14 -59°	0.00
2	C1-C2-O4-C5 179°; C2-O4-C5-C6 -78°; O4-C5-C6-C7 -115°; C6-C7-C8-C9 -1°; C11-C12-C13-C14 -180°	0.48
3	C1-C2-O4-C5 179°; C2-O4-C5-C6 -77°; O4-C5-C6-C7 -112°; C6-C7-C8-C9 13°; C11-C12-C13-C14 179°	0.50
4	C1-C2-O4-C5 179°; C2-O4-C5-C6 -178°; O4-C5-C6-C7 -124°; C6-C7-C8-C9 -2°; C11-C12-C13-C14 -1°	1.78
5	C1-C2-O4-C5 -179°; C2-O4-C5-C6 178°; O4-C5-C6-C7 123°; C6-C7-C8-C9 11°; C11-C12-C13-C14 179°	2.21